# Vibrations, calculated (gas phase, harmonic)

## FC(F)[C@H]1CC[C@H]2CCOC[C@@H]2CC1, C11H18F2O

Harmonic vibrations (cm^-1): 44, 70, 94, 141, 180, 223, 241, 261, 274, 332, 339, 357, 419, 434, 461, 463, 497, 527, 551, 609, 612, 760, 821, 844, 878, 895, 927, 950, 970, 991, 1017, 1034, 1043, 1066, 1091, 1100, 1111, 1122, 1136, 1147, 1164, 1172, 1187, 1208, 1225, 1230, 1262, 1279, 1298, 1308, 1315, 1323, 1336, 1354, 1362, 1371, 1381, 1388, 1390, 1396, 1406, 1413, 1413, 1425, 1446, 1480, 1490, 1493, 1502, 1505, 1510, 1511, 2960, 2969, 2975, 3000, 3014, 3018, 3023, 3026, 3039, 3049, 3060, 3063, 3075, 3076, 3090, 3095, 3096, 3108
Zero-point energy: 743.5 kJ/mol
Entropy at 298.15 K (vibrations below 60 cm^-1 counted as 60): 461.8 J/(mol K)
Rotational constants (GHz): 1.644, 0.336, 0.298

## FC(F)[C@H]1CC[C@@H]2CCOC[C@H]2CC1, C11H18F2O

Harmonic vibrations (cm^-1): 45, 71, 111, 129, 166, 209, 239, 268, 280, 339, 346, 371, 405, 438, 450, 468, 489, 542, 556, 597, 616, 768, 801, 852, 878, 899, 911, 949, 979, 1010, 1016, 1028, 1057, 1072, 1092, 1094, 1114, 1117, 1138, 1153, 1163, 1175, 1194, 1210, 1227, 1242, 1264, 1280, 1297, 1305, 1309, 1333, 1335, 1349, 1362, 1383, 1385, 1388, 1392, 1398, 1406, 1408, 1414, 1424, 1445, 1479, 1491, 1495, 1496, 1498, 1510, 1513, 2954, 2972, 2976, 3011, 3013, 3018, 3027, 3028, 3029, 3041, 3056, 3061, 3075, 3076, 3085, 3092, 3096, 3108
Zero-point energy: 743.8 kJ/mol
Entropy at 298.15 K (vibrations below 60 cm^-1 counted as 60): 461.6 J/(mol K)
Rotational constants (GHz): 1.537, 0.343, 0.302

## FC(F)[C@H]1CC[C@@H]2CCOC[C@@H]2CC1, C11H18F2O

Harmonic vibrations (cm^-1): 49, 75, 112, 150, 176, 192, 228, 270, 295, 299, 326, 396, 408, 439, 459, 474, 514, 559, 573, 671, 730, 752, 819, 840, 870, 895, 904, 940, 949, 976, 999, 1016, 1032, 1056, 1070, 1085, 1104, 1106, 1130, 1150, 1162, 1185, 1194, 1208, 1229, 1242, 1267, 1278, 1300, 1308, 1316, 1332, 1341, 1350, 1358, 1377, 1383, 1387, 1396, 1399, 1405, 1414, 1423, 1429, 1431, 1481, 1491, 1496, 1499, 1506, 1507, 1512, 2969, 2975, 2995, 3016, 3018, 3020, 3021, 3028, 3036, 3048, 3065, 3068, 3074, 3079, 3086, 3093, 3097, 3106
Zero-point energy: 744.6 kJ/mol
Entropy at 298.15 K (vibrations below 60 cm^-1 counted as 60): 458.7 J/(mol K)
Rotational constants (GHz): 1.677, 0.346, 0.315